Acidities, computed (gas phase, 298.15 K, ±0.5 kcal/mol)

CC(=O)C1CCCC(CO)C1:

ion formed: atom; deprotonation enthalpy (kcal/mol)
CC(=O)[C-]1CCCC(CO)C1: C; 363.5
[CH2-]C(=O)C1CCCC(CO)C1: C; 364.3
CC(=O)C1CCCC(C[O-])C1: O; 365.9

CC(=O)C1CCCC(Cl)C1:

CC(=O)[C-]1CCCC(Cl)C1: C; 360.3
[CH2-]C(=O)C1CCCC(Cl)C1: C; 361.0

CC(=O)C1CCCC(OO)C1:

CC(=O)[C-]1CCCC(OO)C1: C; 356.7
CC(=O)C1CCCC(O[O-])C1: O; 361.0
[CH2-]C(=O)C1CCCC(OO)C1: C; 361.7

CC(=O)C1CCCC(P(=O)(O)O)C1:

CC(=O)C1CCCC(P(=O)([O-])O)C1: O; 327.3
CC(=O)[C-]1CCCC(P(=O)(O)O)C1: C; 359.5
[CH2-]C(=O)C1CCCC(P(=O)(O)O)C1: C; 360.4